# Deprotonation enthalpy by substituent (calculated, gas phase, 298.15 K, ±0.5 kcal/mol)

substituent	molecule	product	deprotonation enthalpy (kcal/mol)
nitro	CC(C)CCC[N+](=O)[O-]	CC(C)CC[CH-][N+](=O)[O-]	355.2
formyl	CC(C)CCCC=O	CC(C)CC[CH-]C=O	363.1
acetyl	CC(=O)CCCC(C)C	CC(=O)[CH-]CCC(C)C	363.5
methylsulfonyl	CC(C)CCCS(C)(=O)=O	CC(C)CC[CH-]S(C)(=O)=O	368.1
carboxy	CC(C)CCCC(=O)O	CC(C)CC[CH-]C(=O)O	368.5
methoxycarbonyl	COC(=O)CCCC(C)C	COC(=O)[CH-]CCC(C)C	371.3
cyano	CC(C)CCCC#N	CC(C)CC[CH-]C#N	373.3
carbamoyl	CC(C)CCCC(N)=O	CC(C)CC[CH-]C(N)=O	373.7